Electron affinities of radicals, calculated (gas phase, 298.15 K, from a machine-learned potential, ±0.03 eV)

radical: anion | electron affinity (eV)
[CH2]C(=O)OC1CCC(c2ccccc2)C1=O: [CH2-]C(=O)OC1CCC(c2ccccc2)C1=O | 2.256
CC(=O)O[C]1CCC(c2ccccc2)C1=O: CC(=O)O[C-]1CCC(c2ccccc2)C1=O | 2.055
CC(=O)OC1CC[C](c2ccccc2)C1=O: CC(=O)OC1CC[C-](c2ccccc2)C1=O | 2.295